**Reaction energies (computed, isolated molecules, 298.15 K, ±2 kJ/mol)**

reaction	ΔH (kJ/mol)
O=C(NCO)NCF + Cl -> O=C(NCF)NCCl + O	-2
NCCl + O=C(O)NCF -> O=C(NCF)NCCl + O	0
O=C(NCCl)NC(F)Cl + Cl -> O=C(NCF)NCCl + ClCl	120
O=C(NCF)NC(Cl)Cl + Cl -> O=C(NCF)NCCl + ClCl	105